# Effects of one substituent, calculated (gas phase, 298.15 K, machine-learned potential, ±0.6 kcal/mol)

## Bond dissociation enthalpy

substituent: molecule, product, bond dissociation enthalpy (kcal/mol)
- propynyl: CC#CCOC(=O)OCC=O, CC#CCO[C]=O + [O]CC=O, 101.8
- H: COC(=O)OCC=O, CO[C]=O + [O]CC=O, 102.0
- acetamido: CC(=O)NCOC(=O)OCC=O, CC(=O)NCO[C]=O + [O]CC=O, 102.4
- chloro: O=CCOC(=O)OCCl, [O]CC=O + O=[C]OCCl, 102.6
- benzyl: O=CCOC(=O)OCCc1ccccc1, [O]CC=O + O=[C]OCCc1ccccc1, 102.9

substituent: molecule, product, bond dissociation enthalpy (kcal/mol)
- H: c1cc(-c2ccncn2)ccn1, [c]1cncnc1-c1ccncc1 + [H], 112.9
- allyl: C=CCc1nccc(-c2ccncc2)n1, C=CCc1nc[c]c(-c2ccncc2)n1 + [H], 113.4
- isopropenyl: C=C(C)c1nccc(-c2ccncc2)n1, C=C(C)c1nc[c]c(-c2ccncc2)n1 + [H], 113.6
- cyanomethyl: N#CCc1nccc(-c2ccncc2)n1, N#CCc1nc[c]c(-c2ccncc2)n1 + [H], 113.7
- bromo: Brc1nccc(-c2ccncc2)n1, Brc1nc[c]c(-c2ccncc2)n1 + [H], 114.0

## Oxidation of the C(=O)-H group with hydrogen peroxide with OO

substituent: molecule, product, reaction enthalpy (kcal/mol)
- amino: C#CCC(N)C=O, C#CCC(N)C(=O)O + O, -88.6
- H: C#CCCC=O, C#CCCC(=O)O + O, -88.5
- methoxymethyl: C#CCC(C=O)COC, C#CCC(COC)C(=O)O + O, -88.2
- 4-fluorophenyl: C#CCC(C=O)c1ccc(F)cc1, C#CCC(C(=O)O)c1ccc(F)cc1 + O, -87.7
- methoxy: C#CCC(C=O)OC, C#CCC(OC)C(=O)O + O, -87.6